Relaxed molecules, computed positions (Å). Atoms in the order of the SMILES, hydrogens last

C#CCCN(C)/C=C/CCl:

Double bond: C7=C8
Triple bond: C1#C2

C7=C8 E: N5 and C9 on opposite sides

atom x y z
C1 -1.659 3.900 -1.454
C2 -0.986 2.991 -1.038
C3 -0.223 1.868 -0.505
C4 -1.109 0.945 0.345
N5 -0.401 -0.195 0.888
C6 0.577 0.083 1.915
C7 -0.129 -1.225 0.018
C8 0.884 -2.104 0.092
C9 0.989 -3.222 -0.871
Cl10 2.406 -3.018 -1.985
H11 -2.237 4.708 -1.831
H12 0.215 1.294 -1.324
H13 0.603 2.245 0.099
H14 -1.540 1.514 1.168
H15 -1.934 0.579 -0.266
H16 0.206 0.886 2.548
H17 0.720 -0.804 2.531
H18 1.552 0.372 1.506
H19 -0.858 -1.323 -0.781
H20 1.655 -2.021 0.846
H21 0.113 -3.288 -1.509
H22 1.156 -4.181 -0.390

CC[C@@H]1COC(=O)[C@@H]1c1ccc(F)cc1:

Double bond: C6=O7
Aromatic bonds: C9:C10, C9:C15, C10:C11, C11:C12, C12:C14, C14:C15

atom x y z
C1 1.634 -1.770 -2.039
C2 0.772 -0.743 -1.319
C3 -0.349 -1.386 -0.507
C4 -1.447 -1.971 -1.391
O5 -2.337 -0.878 -1.675
C6 -2.219 0.078 -0.723
O7 -2.874 1.078 -0.738
C8 -1.181 -0.369 0.298
C9 -0.421 0.722 0.995
C10 0.183 0.437 2.221
C11 0.964 1.381 2.878
C12 1.127 2.621 2.289
F13 1.878 3.542 2.914
C14 0.537 2.946 1.082
C15 -0.240 1.987 0.438
H16 2.100 -2.451 -1.326
H17 2.430 -1.283 -2.601
H18 1.058 -2.370 -2.744
H19 1.397 -0.153 -0.649
H20 0.341 -0.041 -2.039
H21 0.070 -2.151 0.146
H22 -2.011 -2.751 -0.878
H23 -1.093 -2.353 -2.345
H24 -1.753 -0.929 1.047
H25 0.043 -0.537 2.671
H26 1.433 1.170 3.827
H27 0.680 3.929 0.663
H28 -0.719 2.239 -0.496

N[C@@](O)(CC(=O)O)c1ccc(Cl)cc1:

Double bond: C5=O6
Aromatic bonds: C8:C9, C8:C14, C9:C10, C10:C11, C11:C13, C13:C14

atom x y z
N1 -0.361 -2.004 0.420
C2 0.210 -0.886 -0.277
O3 1.534 -1.116 -0.770
C4 -0.595 -0.588 -1.542
C5 -0.572 -1.715 -2.542
O6 -0.599 -2.894 -2.291
O7 -0.558 -1.250 -3.804
C8 0.187 0.340 0.625
C9 1.152 1.336 0.482
C10 1.118 2.479 1.270
C11 0.104 2.626 2.207
Cl12 0.055 4.048 3.195
C13 -0.871 1.652 2.364
C14 -0.826 0.512 1.569
H15 -0.356 -2.822 -0.177
H16 0.140 -2.195 1.277
H17 2.081 -1.396 -0.031
H18 -1.634 -0.406 -1.267
H19 -0.204 0.310 -2.014
H20 -0.579 -2.027 -4.379
H21 1.935 1.213 -0.252
H22 1.867 3.250 1.162
H23 -1.651 1.785 3.098
H24 -1.580 -0.253 1.680

O=[N+]([O-])N[C@@H]1CCC[C@H]1Cl:

Double bond: O1=N2

atom x y z
O1 -0.545 -0.279 -3.660
N2 0.068 0.142 -2.695
O3 0.971 0.959 -2.704
N4 -0.342 -0.331 -1.463
C5 0.632 -0.280 -0.373
C6 0.180 -1.252 0.727
C7 -0.685 -0.430 1.711
C8 -0.704 1.000 1.151
C9 0.551 1.091 0.300
Cl10 1.999 1.279 1.341
H11 -0.817 -1.210 -1.616
H12 1.632 -0.484 -0.753
H13 1.063 -1.645 1.224
H14 -0.354 -2.104 0.306
H15 -1.690 -0.834 1.806
H16 -0.233 -0.444 2.700
H17 -1.560 1.140 0.489
H18 -0.738 1.768 1.919
H19 0.570 1.913 -0.407

CC(=O)COCC1CCC1:

Double bond: C2=O3

atom x y z
C1 0.409 2.835 1.000
C2 1.347 2.770 -0.171
O3 1.976 3.725 -0.566
C4 1.524 1.434 -0.868
O5 0.594 0.496 -0.394
C6 0.802 -0.786 -0.959
C7 -0.236 -1.737 -0.428
C8 -0.463 -1.835 1.098
C9 -1.972 -1.998 0.813
C10 -1.732 -1.377 -0.581
H11 -0.593 2.551 0.685
H12 0.414 3.841 1.407
H13 0.713 2.110 1.755
H14 1.422 1.598 -1.945
H15 2.553 1.101 -0.681
H16 0.735 -0.720 -2.052
H17 1.811 -1.135 -0.705
H18 -0.043 -2.727 -0.846
H19 0.047 -2.631 1.637
H20 -0.253 -0.879 1.573
H21 -2.671 -1.496 1.477
H22 -2.250 -3.049 0.735
H23 -1.864 -0.296 -0.559
H24 -2.271 -1.793 -1.429

C=C(/C=C\C(=O)OC)OC:

Double bonds: C1=C2, C3=C4, C5=O6

C3=C4 Z: C2 and C5 on the same side

atom x y z
C1 2.839 -0.014 0.162
C2 1.542 -0.142 -0.159
C3 1.105 -0.190 -1.551
C4 -0.155 -0.283 -1.989
C5 -1.379 -0.374 -1.143
O6 -1.967 -1.400 -0.915
O7 -1.796 0.833 -0.737
C8 -2.963 0.797 0.091
O9 0.520 -0.254 0.720
C10 0.862 -0.235 2.092
H11 3.563 0.063 -0.633
H12 3.196 0.017 1.179
H13 1.904 -0.166 -2.281
H14 -0.342 -0.347 -3.052
H15 -3.785 0.314 -0.429
H16 -3.197 1.832 0.309
H17 -2.751 0.249 1.005
H18 -0.068 -0.347 2.636
H19 1.532 -1.061 2.334
H20 1.339 0.710 2.360

CS[C@@H]1CC1=O:

Double bond: C5=O6

atom x y z
C1 0.018 0.587 1.999
S2 -0.489 1.304 0.423
C3 0.418 0.249 -0.679
C4 -0.366 -0.287 -1.933
C5 -0.049 -1.141 -0.789
O6 -0.142 -2.206 -0.253
H7 -0.229 -0.471 2.028
H8 1.082 0.731 2.165
H9 -0.538 1.112 2.773
H10 1.466 0.472 -0.833
H11 -1.383 0.058 -2.063
H12 0.213 -0.408 -2.837

CC#Cc1ccc(-c2ccco2)s1:

Triple bond: C2#C3
Aromatic bonds: C4:C5, C4:S13, C5:C6, C6:C7, C7:S13, C8:C9, C8:O12, C9:C10, C10:C11, C11:O12

atom x y z
C1 -3.854 3.531 1.553
C2 -2.826 2.671 0.981
C3 -1.974 1.965 0.494
C4 -0.974 1.133 -0.063
C5 -0.412 1.193 -1.314
C6 0.569 0.196 -1.526
C7 0.746 -0.617 -0.433
C8 1.658 -1.726 -0.299
C9 1.933 -2.597 0.712
C10 2.948 -3.474 0.220
C11 3.211 -3.072 -1.047
O12 2.435 -2.007 -1.384
S13 -0.293 -0.161 0.860
H14 -3.549 4.576 1.509
H15 -4.792 3.426 1.012
H16 -4.032 3.273 2.596
H17 -0.701 1.933 -2.044
H18 1.130 0.072 -2.439
H19 1.470 -2.606 1.683
H20 3.418 -4.290 0.739
H21 3.887 -3.417 -1.807